Calculated positions (Å), relaxed molecules. Atoms in the order of the SMILES, hydrogens last

**COC(=O)CO[SiH2][Si](C)(C)C**

Double bond: C3=O4

Angles: C1–O2–C3 115°, O2–C3–O4 125°, O2–C3–C5 111°, O4–C3–C5 124°, C3–C5–O6 113°, C5–O6–Si7 124°, O6–Si7–Si8 114°, Si7–Si8–C9 109°, Si7–Si8–C10 111°, Si7–Si8–C11 108°, C9–Si8–C10 110°, C9–Si8–C11 109°, C10–Si8–C11 109°

C1: at (1.07, -2.98, 2.67)
O2: at (0.67, -3.27, 1.33)
C3: at (0.39, -2.20, 0.59)
O4: at (0.42, -1.06, 0.99)
C5: at (0.03, -2.59, -0.83)
O6: at (-0.48, -1.53, -1.56)
Si7: at (0.35, -0.12, -1.85)
Si8: at (-0.40, 1.71, -0.59)
C9: at (-2.01, 1.26, 0.26)
C10: at (0.88, 2.22, 0.68)
C11: at (-0.70, 3.14, -1.77)
H12: at (1.96, -2.34, 2.67)
H13: at (1.29, -3.94, 3.13)
H14: at (0.27, -2.47, 3.20)
H15: at (0.94, -3.00, -1.29)
H16: at (-0.71, -3.39, -0.79)
H17: at (1.80, -0.40, -1.65)
H18: at (0.16, 0.14, -3.30)
H19: at (-2.78, 0.98, -0.46)
H20: at (-1.86, 0.41, 0.93)
H21: at (-2.38, 2.10, 0.84)
H22: at (1.82, 2.48, 0.20)
H23: at (1.06, 1.42, 1.39)
H24: at (0.53, 3.10, 1.23)
H25: at (-1.07, 4.02, -1.22)
H26: at (0.21, 3.43, -2.29)
H27: at (-1.45, 2.88, -2.52)

**CC(=O)OC=C=Cc1ccc(C#N)cc1**

Double bonds: C2=O3, C5=C6, C6=C7
Triple bond: C12#N13
Aromatic bonds: C8:C9, C8:C15, C9:C10, C10:C11, C11:C14, C14:C15

Angles: C1–C2–O3 127°, C1–C2–O4 110°, O3–C2–O4 124°, C2–O4–C5 116°, O4–C5–C6 120°, C5–C6–C7 178°, C6–C7–C8 124°, C7–C8–C9 119°, C7–C8–C15 122°, C9–C8–C15 119°, C8–C9–C10 121°, C9–C10–C11 120°, C10–C11–C12 120°, C10–C11–C14 120°, C12–C11–C14 120°, C11–C12–N13 179°, C11–C14–C15 120°, C8–C15–C14 121°

C1: at (1.47, 3.88, 3.08)
C2: at (1.81, 2.43, 2.92)
O3: at (2.26, 1.70, 3.76)
O4: at (1.53, 2.03, 1.64)
C5: at (1.82, 0.71, 1.34)
C6: at (1.53, 0.22, 0.17)
C7: at (1.25, -0.32, -1.00)
C8: at (-0.01, -1.00, -1.32)
C9: at (-0.19, -1.52, -2.61)
C10: at (-1.36, -2.17, -2.95)
C11: at (-2.37, -2.32, -2.00)
C12: at (-3.59, -3.00, -2.35)
N13: at (-4.57, -3.55, -2.62)
C14: at (-2.20, -1.81, -0.71)
C15: at (-1.03, -1.16, -0.38)
H16: at (0.43, 4.05, 2.82)
H17: at (2.08, 4.47, 2.41)
H18: at (1.66, 4.17, 4.11)
H19: at (2.29, 0.14, 2.14)
H20: at (1.99, -0.26, -1.79)
H21: at (0.59, -1.40, -3.34)
H22: at (-1.50, -2.57, -3.95)
H23: at (-2.99, -1.93, 0.02)
H24: at (-0.89, -0.76, 0.62)

**N#CC/C=C\[C@H](O)C(F)(F)F**

Double bond: C4=C5
Triple bond: N1#C2

Angles: N1–C2–C3 178°, C2–C3–C4 111°, C3–C4–C5 125°, C4–C5–C6 125°, C5–C6–O7 114°, C5–C6–C8 111°, O7–C6–C8 110°, C6–C8–F9 111°, C6–C8–F10 110°, C6–C8–F11 111°, F9–C8–F10 108°, F9–C8–F11 108°, F10–C8–F11 108°

N1: at (1.00, 3.32, 1.18)
C2: at (1.28, 2.45, 0.48)
C3: at (1.62, 1.31, -0.38)
C4: at (1.51, 0.01, 0.39)
C5: at (0.48, -0.83, 0.33)
C6: at (-0.77, -0.60, -0.49)
O7: at (-1.28, 0.71, -0.39)
C8: at (-1.85, -1.60, -0.11)
F9: at (-2.93, -1.46, -0.87)
F10: at (-1.40, -2.85, -0.26)
F11: at (-2.22, -1.45, 1.16)
H12: at (0.95, 1.32, -1.24)
H13: at (2.64, 1.44, -0.74)
H14: at (2.34, -0.22, 1.04)
H15: at (0.52, -1.74, 0.92)
H16: at (-0.56, -0.76, -1.55)
H17: at (-1.33, 0.95, 0.54)

**C#CC[C@H](N)CCC(=O)O**

Double bond: C8=O9
Triple bond: C1#C2

Angles: C1–C2–C3 177°, C2–C3–C4 112°, C3–C4–N5 114°, C3–C4–C6 110°, N5–C4–C6 110°, C4–C6–C7 112°, C6–C7–C8 113°, C7–C8–O9 125°, C7–C8–O10 112°, O9–C8–O10 123°

C1: at (3.75, -1.34, -0.69)
C2: at (2.97, -0.48, -0.36)
C3: at (1.97, 0.51, 0.04)
C4: at (0.60, -0.14, 0.31)
N5: at (0.04, -0.85, -0.83)
C6: at (-0.38, 0.92, 0.80)
C7: at (-1.78, 0.36, 1.01)
C8: at (-2.57, 0.28, -0.27)
O9: at (-2.38, 0.95, -1.25)
O10: at (-3.57, -0.61, -0.18)
H11: at (4.45, -2.08, -0.98)
H12: at (2.32, 1.03, 0.93)
H13: at (1.86, 1.25, -0.76)
H14: at (0.74, -0.88, 1.10)
H15: at (-0.15, -0.21, -1.59)
H16: at (0.71, -1.54, -1.17)
H17: at (-0.01, 1.33, 1.73)
H18: at (-0.43, 1.73, 0.07)
H19: at (-2.35, 1.00, 1.68)
H20: at (-1.75, -0.63, 1.46)
H21: at (-4.04, -0.57, -1.02)